# Calculated reaction enthalpies from bond strengths (isolated molecules, 298.15 K, bond dissociation enthalpies in kJ/mol, ±2 kJ/mol)

CC(C)C=C=CCc1ccc(C#N)cc1 + methane (C) -> isobutane (CC(C)C) + C=C=CCc1ccc(C#N)cc1; broken C-C in CC(C)C=C=CCc1ccc(C#N)cc1 334, C-H in methane (C) 438; formed C-C in isobutane (CC(C)C) 369, C-H in C=C=CCc1ccc(C#N)cc1 378; ΔH 772 - 747 = 25 kJ/mol

CC(C)CC=C=CCCO + water (O) -> methanol (CO) + CCCC=C=CCCO; broken C-C in CC(C)CC=C=CCCO 372, O-H in water (O) 496; formed C-O in methanol (CO) 384, C-H in CCCC=C=CCCO 413; ΔH 868 - 797 = 71 kJ/mol